**Computed heats of reaction (isolated molecules, 298.15 K, machine-learned potential, ±0.8 kcal/mol)**

{"reaction": "FC(Cc1ccc(Cl)cc1)C1CC1 + C -> CC1CC1 + FCCc1ccc(Cl)cc1", "type": "exchange of groups with methane", "delta_h_kcal_per_mol": 8.0, "gibbs_energy_of_reaction_kcal_per_mol": 5.2}
{"reaction": "FC(Cc1ccccc1)Oc1ccccc1 + ClCl -> FC(Cl)(Cc1ccccc1)Oc1ccccc1 + Cl", "type": "chlorination of a saturated carbon", "delta_h_kcal_per_mol": -29.7, "gibbs_energy_of_reaction_kcal_per_mol": -28.8}